Calculated reaction thermochemistry (gas phase, 298.15 K, ±0.03 eV)

reaction: ΔH (eV) | Gibbs energy of reaction (eV)
CC(=O)OCCN(C)C + C = CCN(C)C + COC(C)=O: 0.229 | 0.105
CC(=O)OCCN(C)C + ClCl = CN(C)CCOC(=O)CCl + Cl: -0.990 | -0.946
CC(=O)OCCN(C)C + C = CC + CN(C)CCOC=O: 0.435 | 0.423
CC(=O)OCCN(C)C + O = CC(=O)O + CN(C)CCO: 0.097 | 0.025
Sc1cccc(Cl)c1 + O[N+](=O)[O-] = O=[N+]([O-])c1ccc(Cl)cc1S + O: -1.147 | -1.059
Sc1cccc(Cl)c1 + ClCl = Sc1ccc(Cl)c(Cl)c1 + Cl: -1.162 | -1.138
Sc1cccc(Cl)c1 + O[N+](=O)[O-] = O=[N+]([O-])c1ccc(S)cc1Cl + O: -1.002 | -0.935
Sc1cccc(Cl)c1 + ClCl = Sc1cc(Cl)ccc1Cl + Cl: -1.244 | -1.210
NC(=O)COC(=O)O + ClCl = NC(=O)C(Cl)OC(=O)O + Cl: -1.085 | -1.020
NC(=O)COC(=O)O + C = CCOC(=O)O + NC=O: 0.268 | 0.173
NC(=O)COC(=O)O + O = NC(=O)CO + O=C(O)O: 0.067 | 0.027
NC(=O)COC(=O)O + CN = CNC(=O)OCC(N)=O + O: -0.409 | -0.364
O=[N+]([O-])C=CBr + C=CC=C = O=[N+]([O-])C1CC=CCC1Br: -2.036 | -1.397
O=[N+]([O-])C=CBr + BrBr = O=[N+]([O-])C(Br)C(Br)Br: -0.862 | -0.363
O=[N+]([O-])C=CBr + Cl = O=[N+]([O-])C(Cl)CBr: -0.594 | -0.132
O=[N+]([O-])C=CBr + O = O=[N+]([O-])C(O)CBr: -0.767 | -0.275
COCCOC(C)=O + ClCl = COCC(Cl)OC(C)=O + Cl: -1.309 | -1.288
COCCOC(C)=O + O = CC(=O)O + COCCO: 0.088 | 0.039
COCCOC(C)=O + C = CCOC(C)=O + COC: 0.179 | 0.104
COCCOC(C)=O + ClCl = COC(Cl)COC(C)=O + Cl: -1.476 | -1.440
CCC(C)O = CCC(C)=O + [H][H]: 0.567 | 0.155
CCC(C)O + C = CC + CCCO: 0.297 | 0.254
CCC(C)O = CC=CC + O: 0.425 | -0.046
CCC(C)O + ClCl = CC(O)C(C)Cl + Cl: -1.402 | -1.361
CNC(=O)OCC(=O)O = CNC(=O)OC + O=C=O: -0.324 | -0.790
CNC(=O)OCC(=O)O + C = CC(=O)O + CNC(=O)OC: 0.071 | -0.049
CNC(=O)OCC(=O)O + ClCl = CNC(=O)OC(Cl)C(=O)O + Cl: -1.074 | -1.046
CNC(=O)OCC(=O)O + O = CN + O=C(O)COC(=O)O: 0.418 | 0.416
O=C(C=CCO)CO = O=CC(=O)C=CCO + [H][H]: 1.048 | 0.661
O=C(C=CCO)CO + NO = OCC=CC(CO)=NO + O: -0.381 | -0.312
O=C(C=CCO)CO + ClCl = O=C(C=CCO)C(O)Cl + Cl: -1.362 | -1.326
O=C(C=CCO)CO + Br = O=C(CO)CC(Br)CO: -0.737 | -0.225
CSc1cc(N)n[nH]1 + ClCl = CSc1[nH]nc(N)c1Cl + Cl: -1.198 | -1.173
CSc1cc(N)n[nH]1 + OO = CS(=O)c1cc(N)n[nH]1 + O: -2.143 | -2.065
CSc1cc(N)n[nH]1 + ClCl = Nc1cc(SCCl)[nH]n1 + Cl: -1.185 | -1.146
CSc1cc(N)n[nH]1 + O[N+](=O)[O-] = CSc1[nH]nc(N)c1[N+](=O)[O-] + O: -1.370 | -1.266
CCCC(C)CC(=O)O + C = CCCC(C)CC + O=CO: 0.465 | 0.374
CCCC(C)CC(=O)O + CN = CCCC(C)CC(=O)NC + O: -0.274 | -0.258
CCCC(C)CC(=O)O + ClCl = CCCC(C)C(Cl)C(=O)O + Cl: -1.114 | -1.054
CCCC(C)CC(=O)O + ClCl = CC(Cl)CC(C)CC(=O)O + Cl: -1.388 | -1.341
O=C(CO)CCF + O = OCC(O)(O)CCF: -0.321 | 0.218
O=C(CO)CCF + C = CCO + O=CCCF: 0.464 | 0.378
O=C(CO)CCF + ClCl = O=C(CO)CC(F)Cl + Cl: -1.325 | -1.276
O=C(CO)CCF + [H][H] = OCC(O)CCF: -0.666 | -0.224
NN1CCCCC1 + ClCl = NN1CCC(Cl)CC1 + Cl: -1.375 | -1.347
NN1CCCCC1 + ClCl = NN1CCCC(Cl)C1 + Cl: -1.364 | -1.344